Conformers (computed, gas phase, atoms numbered as in the SMILES, hydrogens last, from a machine-learned potential, ±0.1 kcal/mol)

**c1csc(CO[SiH2]C2CC2)c1**

{"conformer": "1", "shape": "S3-C4-C5-O6 69°; C4-C5-O6-Si7 54°; C5-O6-Si7-C8 -79°; O6-Si7-C8-C9 -146°", "relative_energy_kcal_per_mol": 0.00}
{"conformer": "2", "shape": "S3-C4-C5-O6 -57°; C4-C5-O6-Si7 -62°; C5-O6-Si7-C8 -53°; O6-Si7-C8-C9 158°", "relative_energy_kcal_per_mol": 0.34}
{"conformer": "3", "shape": "S3-C4-C5-O6 -146°; C4-C5-O6-Si7 84°; C5-O6-Si7-C8 -58°; O6-Si7-C8-C9 155°", "relative_energy_kcal_per_mol": 1.12}
{"conformer": "4", "shape": "S3-C4-C5-O6 68°; C4-C5-O6-Si7 54°; C5-O6-Si7-C8 166°; O6-Si7-C8-C9 -155°", "relative_energy_kcal_per_mol": 1.32}
{"conformer": "5", "shape": "S3-C4-C5-O6 -179°; C4-C5-O6-Si7 178°; C5-O6-Si7-C8 -57°; O6-Si7-C8-C9 154°", "relative_energy_kcal_per_mol": 2.07}

**c1csc(CO[SiH2]C2CCC2)c1**

{"conformer": "1", "shape": "S3-C4-C5-O6 -62°; C4-C5-O6-Si7 -77°; C5-O6-Si7-C8 102°; O6-Si7-C8-C9 37°", "relative_energy_kcal_per_mol": 0.00}
{"conformer": "2", "shape": "S3-C4-C5-O6 -61°; C4-C5-O6-Si7 -82°; C5-O6-Si7-C8 62°; O6-Si7-C8-C9 162°", "relative_energy_kcal_per_mol": 0.21}
{"conformer": "3", "shape": "S3-C4-C5-O6 142°; C4-C5-O6-Si7 -77°; C5-O6-Si7-C8 74°; O6-Si7-C8-C9 -80°", "relative_energy_kcal_per_mol": 0.57}
{"conformer": "4", "shape": "S3-C4-C5-O6 68°; C4-C5-O6-Si7 53°; C5-O6-Si7-C8 172°; O6-Si7-C8-C9 69°", "relative_energy_kcal_per_mol": 0.91}
{"conformer": "5", "shape": "S3-C4-C5-O6 113°; C4-C5-O6-Si7 -68°; C5-O6-Si7-C8 -59°; O6-Si7-C8-C9 -178°", "relative_energy_kcal_per_mol": 1.68}

**C#CCCP(=O)(O)O**

{"conformer": "1", "shape": "C2-C3-C4-P5 63°; C3-C4-P5-O6 52°; C4-P5-O7-H14 58°; C4-P5-O8-H15 -128°", "relative_energy_kcal_per_mol": 0.00}
{"conformer": "2", "shape": "C2-C3-C4-P5 62°; C3-C4-P5-O6 168°; C4-P5-O7-H14 147°; C4-P5-O8-H15 43°", "relative_energy_kcal_per_mol": 0.47}
{"conformer": "3", "shape": "C2-C3-C4-P5 -177°; C3-C4-P5-O6 57°; C4-P5-O7-H14 -130°; C4-P5-O8-H15 150°", "relative_energy_kcal_per_mol": 0.70}
{"conformer": "4", "shape": "C2-C3-C4-P5 -180°; C3-C4-P5-O6 -180°; C4-P5-O7-H14 143°; C4-P5-O8-H15 -141°", "relative_energy_kcal_per_mol": 0.93}
{"conformer": "5", "shape": "C2-C3-C4-P5 -66°; C3-C4-P5-O6 72°; C4-P5-O7-H14 -140°; C4-P5-O8-H15 144°", "relative_energy_kcal_per_mol": 2.55}

15
C#CCCP(=O)(O)O conformer 1, 0.00 kcal/mol
C 0.996 1.800 1.829
C 0.025 1.227 1.401
C -1.129 0.514 0.851
C -0.929 0.078 -0.608
P 0.419 -1.102 -0.767
O 0.300 -2.237 0.144
O 1.744 -0.241 -0.682
O 0.437 -1.483 -2.306
H 1.830 2.321 2.232
H -2.003 1.162 0.917
H -1.322 -0.367 1.463
H -0.741 0.934 -1.255
H -1.832 -0.422 -0.957
H 1.791 0.254 0.147
H 0.416 -2.438 -2.409

15
C#CCCP(=O)(O)O conformer 2, 0.47 kcal/mol
C -2.616 0.172 0.506
C -1.690 0.446 -0.217
C -0.539 0.763 -1.063
C 0.778 0.900 -0.282
P 1.327 -0.574 0.586
O 2.689 -0.547 1.098
O 1.062 -1.696 -0.521
O 0.262 -0.834 1.724
H -3.452 -0.055 1.121
H -0.741 1.699 -1.583
H -0.434 -0.014 -1.819
H 0.711 1.699 0.457
H 1.578 1.159 -0.975
H 1.717 -2.397 -0.458
H -0.652 -0.721 1.426

15
C#CCCP(=O)(O)O conformer 3, 0.70 kcal/mol
C -2.500 0.350 2.494
C -1.713 0.565 1.608
C -0.744 0.790 0.538
C 0.025 -0.492 0.203
P 1.281 -0.213 -1.034
O 2.299 0.797 -0.747
O 1.878 -1.666 -1.283
O 0.401 0.087 -2.323
H -3.195 0.171 3.276
H -0.043 1.569 0.839
H -1.263 1.151 -0.350
H 0.530 -0.876 1.089
H -0.650 -1.270 -0.154
H 2.838 -1.647 -1.233
H 0.854 0.684 -2.924

15
C#CCCP(=O)(O)O conformer 4, 0.93 kcal/mol
C 0.371 -3.360 0.973
C 0.469 -2.273 0.462
C 0.557 -0.944 -0.138
C -0.497 0.004 0.450
P -0.449 1.650 -0.238
O -1.408 2.632 0.261
O -0.566 1.361 -1.799
O 1.073 2.066 -0.018
H 0.293 -4.321 1.417
H 0.421 -1.023 -1.216
H 1.554 -0.536 0.031
H -0.363 0.103 1.527
H -1.500 -0.386 0.279
H -1.092 2.038 -2.235
H 1.139 2.989 0.244

**C=C(C)CP(=O)(O)O**

{"conformer": "1", "shape": "C1-C2-C4-P5 -99°; C2-C4-P5-O6 -54°; C4-P5-O7-H16 164°; C4-P5-O8-H17 -105°", "relative_energy_kcal_per_mol": 0.00}
{"conformer": "2", "shape": "C1-C2-C4-P5 77°; C2-C4-P5-O6 -70°; C4-P5-O7-H16 156°; C4-P5-O8-H17 -118°", "relative_energy_kcal_per_mol": 1.16}
{"conformer": "3", "shape": "C1-C2-C4-P5 89°; C2-C4-P5-O6 -178°; C4-P5-O7-H16 149°; C4-P5-O8-H17 45°", "relative_energy_kcal_per_mol": 1.30}
{"conformer": "4", "shape": "C1-C2-C4-P5 0°; C2-C4-P5-O6 -180°; C4-P5-O7-H16 139°; C4-P5-O8-H17 -138°", "relative_energy_kcal_per_mol": 3.05}

17
C=C(C)CP(=O)(O)O conformer 1, 0.00 kcal/mol
C -1.303 -1.655 -0.181
C -0.914 -0.506 0.377
C -0.820 -0.310 1.860
C -0.524 0.674 -0.477
P 1.256 0.797 -0.644
O 2.032 0.836 0.594
O 1.380 2.060 -1.593
O 1.670 -0.401 -1.609
H -1.365 -1.768 -1.254
H -1.571 -2.506 0.430
H 0.191 -0.013 2.140
H -1.492 0.489 2.178
H -1.087 -1.220 2.392
H -0.868 1.609 -0.033
H -0.942 0.595 -1.480
H 2.269 2.427 -1.592
H 2.089 -1.107 -1.109

17
C=C(C)CP(=O)(O)O conformer 2, 1.16 kcal/mol
C 0.738 -1.933 -0.025
C 0.918 -0.613 0.057
C 1.773 0.030 1.105
C 0.231 0.326 -0.906
P -1.492 0.560 -0.483
O -2.391 -0.574 -0.681
O -1.838 1.859 -1.328
O -1.473 1.086 1.023
H 1.219 -2.602 0.674
H 0.098 -2.367 -0.780
H 2.589 0.589 0.643
H 1.190 0.740 1.693
H 2.200 -0.713 1.775
H 0.713 1.303 -0.919
H 0.239 -0.066 -1.923
H -2.780 1.915 -1.517
H -1.932 0.463 1.593

17
C=C(C)CP(=O)(O)O conformer 3, 1.30 kcal/mol
C -1.293 1.025 1.128
C -0.240 0.224 0.935
C 1.116 0.527 1.496
C -0.370 -1.042 0.125
P -0.069 -0.814 -1.634
O -0.223 -1.987 -2.482
O 1.398 -0.185 -1.646
O -1.038 0.366 -2.061
H -2.273 0.771 0.745
H -1.200 1.939 1.697
H 1.408 -0.250 2.204
H 1.867 0.544 0.707
H 1.122 1.484 2.012
H -1.380 -1.447 0.188
H 0.323 -1.810 0.468
H 1.869 -0.447 -2.443
H -1.016 1.102 -1.438

17
C=C(C)CP(=O)(O)O conformer 4, 3.05 kcal/mol
C 0.093 -0.601 -1.598
C -0.766 -0.268 -0.635
C -2.250 -0.394 -0.822
C -0.375 0.259 0.723
P 1.341 0.489 1.161
O 1.587 1.004 2.507
O 1.909 1.426 0.007
O 2.003 -0.933 0.895
H -0.275 -0.972 -2.545
H 1.163 -0.518 -1.483
H -2.488 -0.777 -1.812
H -2.740 0.573 -0.698
H -2.678 -1.067 -0.078
H -0.782 -0.394 1.501
H -0.843 1.235 0.887
H 2.492 2.094 0.380
H 2.607 -1.155 1.609

**C=CCP(=O)(O)O**

{"conformer": "1", "shape": "C1-C2-C3-P4 -112°; C2-C3-P4-O5 -55°; C3-P4-O6-H13 -108°; C3-P4-O7-H14 163°", "relative_energy_kcal_per_mol": 0.00}
{"conformer": "2", "shape": "C1-C2-C3-P4 109°; C2-C3-P4-O5 -65°; C3-P4-O6-H13 -134°; C3-P4-O7-H14 147°", "relative_energy_kcal_per_mol": 0.55}
{"conformer": "3", "shape": "C1-C2-C3-P4 -115°; C2-C3-P4-O5 -176°; C3-P4-O6-H13 139°; C3-P4-O7-H14 -141°", "relative_energy_kcal_per_mol": 0.65}
{"conformer": "4", "shape": "C1-C2-C3-P4 104°; C2-C3-P4-O5 179°; C3-P4-O6-H13 149°; C3-P4-O7-H14 48°", "relative_energy_kcal_per_mol": 0.87}

14
C=CCP(=O)(O)O conformer 1, 0.00 kcal/mol
C 1.914 1.375 -0.056
C 1.072 0.677 0.703
C 0.517 -0.661 0.318
P -1.239 -0.541 -0.011
O -2.058 0.035 1.052
O -1.353 0.244 -1.393
O -1.573 -2.032 -0.431
H 2.278 2.342 0.257
H 2.263 0.993 -1.006
H 0.728 1.084 1.646
H 0.635 -1.383 1.127
H 1.009 -1.054 -0.572
H -1.677 1.137 -1.247
H -2.516 -2.216 -0.387

14
C=CCP(=O)(O)O conformer 2, 0.55 kcal/mol
C -2.042 -0.124 -1.335
C -0.861 0.433 -1.074
C -0.352 0.693 0.311
P 0.993 -0.401 0.756
O 0.720 -1.831 0.873
O 2.104 -0.054 -0.331
O 1.514 0.279 2.096
H -2.362 -0.301 -2.351
H -2.712 -0.421 -0.540
H -0.204 0.712 -1.888
H -1.136 0.546 1.054
H 0.020 1.715 0.411
H 2.479 -0.863 -0.693
H 1.839 -0.385 2.712

14
C=CCP(=O)(O)O conformer 3, 0.65 kcal/mol
C 1.003 1.575 1.461
C 0.684 0.320 1.154
C 0.860 -0.273 -0.211
P -0.672 -0.731 -1.014
O -0.577 -1.392 -2.314
O -1.487 0.633 -1.046
O -1.388 -1.608 0.106
H 1.419 2.247 0.722
H 0.853 1.960 2.458
H 0.260 -0.330 1.909
H 1.372 0.419 -0.880
H 1.447 -1.193 -0.166
H -1.938 0.732 -1.889
H -1.837 -2.360 -0.292

14
C=CCP(=O)(O)O conformer 4, 0.87 kcal/mol
C 1.760 0.531 -1.199
C 0.824 0.915 -0.329
C -0.635 0.615 -0.489
P -1.180 -0.711 0.596
O -2.585 -1.084 0.540
O -0.689 -0.170 2.016
O -0.224 -1.931 0.255
H 1.500 0.004 -2.108
H 2.803 0.755 -1.032
H 1.113 1.445 0.570
H -1.252 1.483 -0.256
H -0.864 0.295 -1.506
H -1.279 -0.467 2.715
H 0.706 -1.680 0.227

**CC(=O)NCP(=O)(O)O**

{"conformer": "1", "shape": "C1-C2-N4-C5 178°; C2-N4-C5-P6 -69°; N4-C5-P6-O7 -51°; C5-P6-O8-H16 115°; C5-P6-O9-H17 -31°; hydrogen bond O9-H···O3 1.72 Å", "relative_energy_kcal_per_mol": 0.00}
{"conformer": "2", "shape": "C1-C2-N4-C5 180°; C2-N4-C5-P6 71°; N4-C5-P6-O7 52°; C5-P6-O8-H16 29°; C5-P6-O9-H17 -116°; hydrogen bond O8-H···O3 1.72 Å", "relative_energy_kcal_per_mol": 0.02}
{"conformer": "3", "shape": "C1-C2-N4-C5 178°; C2-N4-C5-P6 72°; N4-C5-P6-O7 167°; C5-P6-O8-H16 124°; C5-P6-O9-H17 13°; hydrogen bond O9-H···O3 1.69 Å", "relative_energy_kcal_per_mol": 0.58}
{"conformer": "4", "shape": "C1-C2-N4-C5 178°; C2-N4-C5-P6 -128°; N4-C5-P6-O7 -48°; C5-P6-O8-H16 164°; C5-P6-O9-H17 -116°", "relative_energy_kcal_per_mol": 4.56}
{"conformer": "5", "shape": "C1-C2-N4-C5 178°; C2-N4-C5-P6 134°; N4-C5-P6-O7 46°; C5-P6-O8-H16 112°; C5-P6-O9-H17 -167°", "relative_energy_kcal_per_mol": 4.56}

17
CC(=O)NCP(=O)(O)O conformer 1, 0.00 kcal/mol
C -0.685 2.686 -0.109
C 0.035 1.384 -0.312
O 0.450 1.044 -1.420
N 0.203 0.609 0.778
C 0.838 -0.695 0.705
P -0.182 -1.908 -0.192
O -1.551 -1.956 0.316
O 0.610 -3.275 -0.031
O 0.059 -1.581 -1.700
H -1.642 2.629 -0.623
H -0.102 3.477 -0.573
H -0.851 2.920 0.939
H -0.299 0.848 1.613
H 0.984 -1.062 1.719
H 1.813 -0.603 0.229
H 0.087 -3.899 0.481
H 0.231 -0.619 -1.820

17
CC(=O)NCP(=O)(O)O conformer 2, 0.02 kcal/mol
C -1.527 -1.766 -1.518
C -0.380 -0.981 -0.949
O 0.500 -0.511 -1.671
N -0.346 -0.843 0.391
C 0.717 -0.113 1.061
P 0.609 1.680 0.764
O -0.716 2.212 1.071
O 1.189 1.868 -0.674
O 1.767 2.290 1.665
H -2.287 -2.002 -0.778
H -1.969 -1.193 -2.328
H -1.136 -2.692 -1.935
H -1.162 -1.091 0.919
H 1.684 -0.488 0.726
H 0.630 -0.286 2.131
H 1.038 1.064 -1.221
H 1.390 2.851 2.348

17
CC(=O)NCP(=O)(O)O conformer 3, 0.58 kcal/mol
C 0.793 1.375 -2.160
C -0.047 0.521 -1.254
O -0.613 -0.491 -1.668
N -0.150 0.917 0.029
C -0.963 0.209 1.003
P -0.305 -1.398 1.543
O -0.966 -1.929 2.729
O 1.243 -1.085 1.782
O -0.346 -2.288 0.263
H 1.167 2.273 -1.675
H 1.630 0.779 -2.515
H 0.192 1.652 -3.023
H 0.416 1.683 0.342
H -1.067 0.832 1.888
H -1.958 0.037 0.592
H 1.481 -1.321 2.684
H -0.505 -1.766 -0.559

17
CC(=O)NCP(=O)(O)O conformer 4, 4.56 kcal/mol
C 0.956 2.592 0.897
C 0.727 1.122 1.141
O 1.418 0.474 1.905
N -0.305 0.569 0.442
C -0.617 -0.837 0.542
P -0.692 -1.525 -1.114
O -1.481 -0.745 -2.066
O -1.187 -2.993 -0.800
O 0.819 -1.717 -1.569
H 1.939 2.715 0.447
H 0.962 3.103 1.856
H 0.206 3.040 0.250
H -0.837 1.133 -0.196
H -1.574 -1.011 1.036
H 0.169 -1.315 1.124
H -1.522 -3.453 -1.575
H 1.019 -1.152 -2.320